# Conformers of O[C@H](/C=C\C(F)F)c1ccc(Cl)cc1, calculated (gas phase, atoms numbered as in the SMILES, hydrogens last, ±0.4 kJ/mol)

| conformer | shape | ΔE (kJ/mol) |
| --- | --- | --- |
| 1 | H15-O1-C2-C3 166°; O1-C2-C3-C4 -13°; C3-C4-C5-F6 159°; O1-C2-C8-C9 -120° | 0.00 |
| 2 | H15-O1-C2-C3 83°; O1-C2-C3-C4 -10°; C3-C4-C5-F6 -67°; O1-C2-C8-C9 -90° | 0.49 |
| 3 | H15-O1-C2-C3 -60°; O1-C2-C3-C4 100°; C3-C4-C5-F6 -175°; O1-C2-C8-C9 -165° | 2.81 |
| 4 | H15-O1-C2-C3 -60°; O1-C2-C3-C4 -7°; C3-C4-C5-F6 75°; O1-C2-C8-C9 -155° | 3.41 |